**Acidities (computed, gas phase, 298.15 K, machine-learned potential, ±2 kJ/mol)**

OC1CCC(Cl)C1

| ion formed | atom | deprotonation enthalpy (kJ/mol) |
| --- | --- | --- |
| [O-]C1CCC(Cl)C1 | O | 1537.9 |

OC1CCC(c2ccccc2)C1

| ion formed | atom | deprotonation enthalpy (kJ/mol) |
| --- | --- | --- |
| [O-]C1CCC(c2ccccc2)C1 | O | 1537.7 |

OCC1CCC(C2CC2)C1

| ion formed | atom | deprotonation enthalpy (kJ/mol) |
| --- | --- | --- |
| [O-]CC1CCC(C2CC2)C1 | O | 1559.2 |

OCC1CCC(CO)C1

| ion formed | atom | deprotonation enthalpy (kJ/mol) |
| --- | --- | --- |
| [O-]CC1CCC(CO)C1 | O | 1549.4 |

OCC1CCC(Cc2ccccc2)C1

| ion formed | atom | deprotonation enthalpy (kJ/mol) |
| --- | --- | --- |
| [O-]CC1CCC(Cc2ccccc2)C1 | O | 1547.5 |

SC1CCC(Cc2ccccc2)C1

| ion formed | atom | deprotonation enthalpy (kJ/mol) |
| --- | --- | --- |
| [S-]C1CCC(Cc2ccccc2)C1 | S | 1468.7 |

SC1CCC(Cl)C1

| ion formed | atom | deprotonation enthalpy (kJ/mol) |
| --- | --- | --- |
| [S-]C1CCC(Cl)C1 | S | 1448.1 |

SC1CCC(S)C1

| ion formed | atom | deprotonation enthalpy (kJ/mol) |
| --- | --- | --- |
| [S-]C1CCC(S)C1 | S | 1443.3 |

SC1CCC(c2ccccc2)C1

| ion formed | atom | deprotonation enthalpy (kJ/mol) |
| --- | --- | --- |
| [S-]C1CCC(c2ccccc2)C1 | S | 1455.8 |